## Calculated tautomers (isolated molecules, 298.15 K, ±0.011 to 0.03 eV)

tautomer A: tautomer B | ΔH (A to B) (eV) | ΔG (A to B) (eV)
CC(C)CNS(=O)(=O)CC=O: CC(C)CNS(=O)(=O)C=CO | 0.106 | 0.152
CC(=O)NC1=CCCC1: CC(O)=NC1=CCCC1 | 0.462 | 0.492
CC(=O)NC1=CCCC1: C=C(O)NC1=CCCC1 | 1.036 | 1.052
CC(=O)OC(CC=O)c1ccco1: CC(=O)OC(C=CO)c1ccco1 | 0.341 | 0.400
CC(=O)OC(CC=O)c1ccco1: C=C(O)OC(CC=O)c1ccco1 | 1.096 | 1.156
CC(=O)OC(CC=O)c1ccco1: C=C(O)OC(C=CO)c1ccco1 | 1.555 | 1.602
COCC(C)C=O: COCC(C)=CO | 0.232 | 0.268
COC(N)c1ccccc1C(N)=O: COC(N)c1ccccc1C(=N)O | 0.549 | 0.554
acetylacetylene (C#CC(C)=O): C#CC(=C)O | 0.411 | 0.432
CN(C)c1ccc(S)nc1: CN(C)c1ccc(=S)[nH]c1 | 0.086 | 0.128
CC(=O)OC1CCCC(c2ccccc2)O1: C=C(O)OC1CCCC(c2ccccc2)O1 | 1.086 | 1.126